# Calculated proton affinities of N#Cc1nc(Br)cs1 (gas phase, 298.15 K, from a machine-learned potential, ±0.5 kcal/mol)

ion formed,atom,proton affinity (kcal/mol)
N#Cc1[nH+]c(Br)cs1,N,198.3
[NH+]#Cc1nc(Br)cs1,N,184.2